Calculated geometry (gas phase, Å, at the energy minimum)

O=C(Nc1ccccn1)[C@@H]1CCCNc2cccnc21, C15H16N4O:

36
O=C(Nc1ccccn1)[C@@H]1CCCNc2cccnc21 C15H16N4O
O -0.311 -1.857 2.087
C -0.255 -0.933 1.296
N 0.470 -0.957 0.139
C 1.238 -2.006 -0.369
C 1.543 -3.167 0.349
C 2.330 -4.119 -0.278
C 2.782 -3.898 -1.574
C 2.418 -2.712 -2.193
N 1.663 -1.777 -1.614
C -1.063 0.343 1.559
C -2.488 0.186 1.003
C -2.608 -0.010 -0.502
C -2.128 1.175 -1.321
N -0.680 1.405 -1.212
C -0.214 2.133 -0.097
C 0.489 3.321 -0.276
C 0.996 3.991 0.825
C 0.768 3.448 2.081
N 0.105 2.308 2.270
C -0.371 1.642 1.211
H 0.320 -0.203 -0.526
H 1.165 -3.296 1.348
H 2.588 -5.028 0.247
H 3.397 -4.620 -2.091
H 2.744 -2.494 -3.202
H -1.146 0.362 2.643
H -3.061 1.068 1.302
H -2.933 -0.671 1.509
H -2.064 -0.903 -0.814
H -3.659 -0.178 -0.744
H -2.331 0.985 -2.374
H -2.684 2.074 -1.030
H -0.328 1.820 -2.061
H 0.629 3.712 -1.276
H 1.544 4.915 0.714
H 1.134 3.938 2.973

Rotational constants (GHz): 0.576, 0.226, 0.219

c1ccc(N[C@@H]2CC[C@@H]3CCCN[C@@H]3C2)cc1, C15H22N2:

39
c1ccc(N[C@@H]2CC[C@@H]3CCCN[C@@H]3C2)cc1 C15H22N2
C -0.544 0.513 5.222
C -1.249 -0.631 4.861
C -1.607 -0.852 3.541
C -1.271 0.070 2.540
N -1.706 -0.153 1.236
C -1.041 0.462 0.100
C -1.836 0.170 -1.164
C -1.197 0.845 -2.374
C 0.272 0.467 -2.564
C 0.459 -0.962 -3.075
C 1.942 -1.285 -3.224
C 2.670 -1.040 -1.906
N 2.475 0.305 -1.369
C 1.067 0.697 -1.268
C 0.408 0.008 -0.075
C -0.556 1.215 2.906
C -0.203 1.428 4.235
H -0.264 0.685 6.251
H -1.524 -1.359 5.612
H -2.162 -1.743 3.272
H -1.957 -1.115 1.068
H -1.057 1.545 0.256
H -1.878 -0.915 -1.312
H -2.863 0.514 -1.034
H -1.270 1.928 -2.241
H -1.759 0.602 -3.278
H 0.697 1.134 -3.324
H -0.061 -1.076 -4.028
H 0.004 -1.676 -2.383
H 2.083 -2.319 -3.545
H 2.377 -0.645 -3.997
H 2.322 -1.759 -1.160
H 3.741 -1.201 -2.019
H 2.951 0.964 -1.973
H 1.062 1.772 -1.058
H 0.406 -1.078 -0.207
H 0.992 0.219 0.821
H -0.273 1.944 2.161
H 0.349 2.321 4.493

Rotational constants (GHz): 1.014, 0.235, 0.216

CCC(=O)NC[N+](=O)[O-], C4H8N2O3:

17
CCC(=O)NC[N+](=O)[O-] C4H8N2O3
C -1.717 -1.913 1.072
C -1.459 -0.532 0.500
C 0.013 -0.222 0.387
O 0.896 -1.038 0.532
N 0.301 1.103 0.107
C 1.603 1.444 -0.300
N 1.872 1.098 -1.764
O 0.948 0.689 -2.442
O 3.014 1.288 -2.140
H -1.307 -1.999 2.076
H -2.786 -2.110 1.116
H -1.245 -2.675 0.458
H -1.879 -0.443 -0.505
H -1.933 0.244 1.105
H -0.457 1.674 -0.225
H 2.344 0.881 0.255
H 1.792 2.510 -0.232

Rotational constants (GHz): 4.123, 0.823, 0.812

C#CCC[C@@H](C#N)C=O, C7H7NO:

16
C#CCC[C@@H](C#N)C=O C7H7NO
C 0.015 -2.874 0.783
C -0.298 -1.753 1.098
C -0.638 -0.370 1.428
C 0.260 0.627 0.694
C 0.160 0.490 -0.823
C -1.192 0.767 -1.314
N -2.257 1.013 -1.691
C 1.151 1.384 -1.561
O 2.049 1.958 -1.007
H 0.277 -3.870 0.526
H -0.536 -0.219 2.502
H -1.684 -0.188 1.177
H -0.007 1.644 0.980
H 1.301 0.473 0.972
H 0.398 -0.540 -1.112
H 1.001 1.456 -2.651

Rotational constants (GHz): 2.095, 1.136, 0.891

CP(C)c1cccc(S)c1, C8H11PS:

21
CP(C)c1cccc(S)c1 C8H11PS
C -1.315 1.581 -1.813
P 0.316 0.742 -1.689
C -0.077 -0.787 -2.629
C 0.230 0.106 0.029
C -0.842 -0.642 0.524
C -0.835 -1.089 1.838
C 0.235 -0.799 2.676
C 1.309 -0.054 2.196
S 2.638 0.282 3.305
C 1.300 0.394 0.875
H -1.465 1.901 -2.844
H -2.142 0.934 -1.521
H -1.316 2.466 -1.179
H -0.994 -1.267 -2.286
H -0.188 -0.530 -3.682
H 0.748 -1.491 -2.536
H -1.684 -0.878 -0.114
H -1.665 -1.669 2.217
H 0.235 -1.151 3.699
H 3.382 0.979 2.441
H 2.131 0.973 0.491

Rotational constants (GHz): 2.020, 0.516, 0.460

O=C(NCNc1ccccc1)c1nnsn1, C9H9N5OS:

25
O=C(NCNc1ccccc1)c1nnsn1 C9H9N5OS
O -2.477 0.099 1.637
C -1.797 -0.836 1.264
N -1.508 -1.098 -0.029
C -1.902 -0.129 -1.043
N -1.241 1.144 -0.938
C 0.158 1.191 -1.000
C 0.892 0.323 -1.812
C 2.276 0.434 -1.887
C 2.953 1.404 -1.159
C 2.225 2.268 -0.347
C 0.844 2.161 -0.263
C -1.201 -1.820 2.229
N -0.407 -2.838 1.776
N 0.020 -3.577 2.750
S -0.582 -2.973 4.168
N -1.403 -1.744 3.529
H -0.825 -1.811 -0.226
H -1.717 -0.579 -2.013
H -2.969 0.049 -0.942
H -1.602 1.668 -0.155
H 0.391 -0.431 -2.404
H 2.825 -0.247 -2.523
H 4.028 1.485 -1.220
H 2.733 3.026 0.231
H 0.285 2.832 0.376

Rotational constants (GHz): 0.840, 0.261, 0.233